Geometry and vibrations of O=C(O)BCc1ccc(F)cc1, C8H8BFO2 (computed, isolated molecules, Å, at the energy minimum):

Frequencies (harmonic, cm-1): 25, 35, 55, 110, 147, 191, 281, 330, 352, 420, 426, 463, 506, 528, 589, 644, 707, 724, 730, 759, 829, 832, 848, 853, 918, 956, 976, 1011, 1035, 1081, 1119, 1140, 1179, 1187, 1200, 1234, 1269, 1320, 1337, 1393, 1448, 1485, 1545, 1640, 1653, 1755, 2660, 3082, 3145, 3184, 3191, 3217, 3218, 3717
Zero-point energy: 4.009 eV
Entropy at 298.15 K (vibrations below 60 cm^-1 counted as 60): 440.0 J/(mol K)
Rotational constants (GHz): 2.104, 0.483, 0.430

20
O=C(O)BCc1ccc(F)cc1
B 0.660 1.682 0.884
H 1.308 -1.425 0.178
O 2.930 2.411 1.110
F -2.070 -2.304 -2.629
H -2.361 0.722 0.662
H -3.331 -0.512 -1.271
O 2.576 1.097 -0.670
C -1.545 -1.639 -1.589
H 0.328 -2.654 -1.749
H -0.057 2.572 0.559
H 3.522 1.283 -0.763
C -0.245 -1.916 -1.208
C 0.132 0.491 1.735
H -0.646 0.760 2.444
C 2.169 1.756 0.431
C -1.770 -0.018 0.139
H 0.898 -0.099 2.231
C -2.321 -0.699 -0.937
C -0.467 -0.284 0.572
C 0.291 -1.225 -0.128